## Bond dissociation enthalpies, computed (gas phase, 298.15 K, some bonds left out, ±0.03 eV)

### CC(=O)Nc1cc(F)oc1-c1ccccc1

bond	radicals formed	bond dissociation enthalpy (eV)
C-C	[CH3] (methyl radical) + O=[C]Nc1cc(F)oc1-c1ccccc1	3.865
C-N	C[C]=O (acetyl radical) + [NH]c1cc(F)oc1-c1ccccc1	3.260
C-N	CC([NH])=O + Fc1c[c]c(-c2ccccc2)o1	4.959
C-F	CC(=O)Nc1c[c]oc1-c1ccccc1 + [F] (fluorine atom)	5.669
C-C	CC(=O)Nc1[c]oc(F)c1 + [c]1ccccc1 (phenyl radical)	5.480
C-H	[CH2]C(=O)Nc1cc(F)oc1-c1ccccc1 + [H] (hydrogen atom)	4.244
N-H	CC(=O)[N]c1cc(F)oc1-c1ccccc1 + [H] (hydrogen atom)	3.763
C-H	CC(=O)Nc1[c]c(F)oc1-c1ccccc1 + [H] (hydrogen atom)	5.304
C-H	CC(=O)Nc1cc(F)oc1-c1[c]cccc1 + [H] (hydrogen atom)	4.772
C-H	CC(=O)Nc1cc(F)oc1-c1c[c]ccc1 + [H] (hydrogen atom)	4.886
C-H	CC(=O)Nc1cc(F)oc1-c1cc[c]cc1 + [H] (hydrogen atom)	4.908

### CC(=O)Nc1cc(N)oc1OC(C)=O

bond	radicals formed	bond dissociation enthalpy (eV)
C-C	[CH3] (methyl radical) + CC(=O)Oc1oc(N)cc1N[C]=O	3.848
C-N	C[C]=O (acetyl radical) + CC(=O)Oc1oc(N)cc1[NH]	3.438
C-N	CC([NH])=O + CC(=O)Oc1[c]cc(N)o1	5.078
C-N	CC(=O)Nc1c[c]oc1OC(C)=O + [NH2] (amino radical)	4.824
C-O	CC(=O)Nc1[c]oc(N)c1 + CC([O])=O	4.288
C-O	CC(=O)Nc1cc(N)oc1[O] + C[C]=O (acetyl radical)	1.839
C-C	CC(=O)Nc1cc(N)oc1O[C]=O + [CH3] (methyl radical)	4.235
C-H	[CH2]C(=O)Nc1cc(N)oc1OC(C)=O + [H] (hydrogen atom)	4.247
N-H	CC(=O)[N]c1cc(N)oc1OC(C)=O + [H] (hydrogen atom)	3.856
C-H	CC(=O)Nc1[c]c(N)oc1OC(C)=O + [H] (hydrogen atom)	5.007
N-H	CC(=O)Nc1cc([NH])oc1OC(C)=O + [H] (hydrogen atom)	3.344
C-H	[CH2]C(=O)Oc1oc(N)cc1NC(C)=O + [H] (hydrogen atom)	4.242

### CC(=O)Nc1cc(OC(C)=O)oc1C

bond	radicals formed	bond dissociation enthalpy (eV)
C-C	[CH3] (methyl radical) + CC(=O)Oc1cc(N[C]=O)c(C)o1	3.838
C-N	C[C]=O (acetyl radical) + CC(=O)Oc1cc([NH])c(C)o1	3.360
C-N	CC([NH])=O + CC(=O)Oc1c[c]c(C)o1	4.943
C-O	CC(=O)Nc1c[c]oc1C + CC([O])=O	4.595
C-C	CC(=O)Nc1cc(O[C]=O)oc1C + [CH3] (methyl radical)	4.124
C-C	CC(=O)Nc1[c]oc(OC(C)=O)c1 + [CH3] (methyl radical)	4.818
C-H	[CH2]C(=O)Nc1cc(OC(C)=O)oc1C + [H] (hydrogen atom)	4.258
N-H	CC(=O)[N]c1cc(OC(C)=O)oc1C + [H] (hydrogen atom)	3.857
C-H	CC(=O)Nc1[c]c(OC(C)=O)oc1C + [H] (hydrogen atom)	5.255
C-H	[CH2]C(=O)Oc1cc(NC(C)=O)c(C)o1 + [H] (hydrogen atom)	4.262
C-H	[CH2]c1oc(OC(C)=O)cc1NC(C)=O + [H] (hydrogen atom)	3.646

### CC(=O)Nc1cc([N+](=O)[O-])oc1C(C)C

bond	radicals formed	bond dissociation enthalpy (eV)
C-C	[CH3] (methyl radical) + CC(C)c1oc([N+](=O)[O-])cc1N[C]=O	3.885
C-N	C[C]=O (acetyl radical) + CC(C)c1oc([N+](=O)[O-])cc1[NH]	3.523
C-N	CC([NH])=O + CC(C)c1[c]cc([N+](=O)[O-])o1	4.967
C-C	CC(=O)Nc1[c]oc([N+](=O)[O-])c1 + C[CH]C (isopropyl radical)	4.873
C-C	C[CH]c1oc([N+](=O)[O-])cc1NC(C)=O + [CH3] (methyl radical)	3.139
C-H	[CH2]C(=O)Nc1cc([N+](=O)[O-])oc1C(C)C + [H] (hydrogen atom)	4.264
N-H	CC(=O)[N]c1cc([N+](=O)[O-])oc1C(C)C + [H] (hydrogen atom)	4.038
C-H	CC(=O)Nc1[c]c([N+](=O)[O-])oc1C(C)C + [H] (hydrogen atom)	5.295
C-H	C[C](C)c1oc([N+](=O)[O-])cc1NC(C)=O + [H] (hydrogen atom)	3.506
C-H	[CH2]C(C)c1oc([N+](=O)[O-])cc1NC(C)=O + [H] (hydrogen atom)	4.456

### CC(=O)Nc1oc(C(=O)O)cc1N(C)C

bond	radicals formed	bond dissociation enthalpy (eV)
C-C	[CH3] (methyl radical) + CN(C)c1cc(C(=O)O)oc1N[C]=O	3.949
C-N	C[C]=O (acetyl radical) + CN(C)c1cc(C(=O)O)oc1[NH]	2.732
C-N	CC([NH])=O + CN(C)c1[c]oc(C(=O)O)c1	5.050
C-C	CC(=O)Nc1o[c]cc1N(C)C + O=[C]O	4.865
C-O	CC(=O)Nc1oc([C]=O)cc1N(C)C + [OH] (hydroxyl radical)	4.716
C-N	CC(=O)Nc1[c]cc(C(=O)O)o1 + C[N]C	4.345
C-N	C[N]c1cc(C(=O)O)oc1NC(C)=O + [CH3] (methyl radical)	2.825
C-H	[CH2]C(=O)Nc1oc(C(=O)O)cc1N(C)C + [H] (hydrogen atom)	4.296
N-H	CC(=O)[N]c1oc(C(=O)O)cc1N(C)C + [H] (hydrogen atom)	3.409
O-H	CC(=O)Nc1oc(C([O])=O)cc1N(C)C + [H] (hydrogen atom)	4.701
C-H	CC(=O)Nc1oc(C(=O)O)[c]c1N(C)C + [H] (hydrogen atom)	5.217
C-H	[CH2]N(C)c1cc(C(=O)O)oc1NC(C)=O + [H] (hydrogen atom)	4.026

### CC(=O)Nc1oc(C(C)(C)C)cc1C(F)(F)F

bond	radicals formed	bond dissociation enthalpy (eV)
C-C	[CH3] (methyl radical) + CC(C)(C)c1cc(C(F)(F)F)c(N[C]=O)o1	3.843
C-N	C[C]=O (acetyl radical) + CC(C)(C)c1cc(C(F)(F)F)c([NH])o1	3.050
C-N	CC([NH])=O + CC(C)(C)c1cc(C(F)(F)F)[c]o1	5.029
C-C	CC(=O)Nc1o[c]cc1C(F)(F)F + C[C](C)C (tert-butyl radical)	4.839
C-C	C[C](C)c1cc(C(F)(F)F)c(NC(C)=O)o1 + [CH3] (methyl radical)	3.197
C-C	CC(=O)Nc1[c]cc(C(C)(C)C)o1 + F[C](F)F	5.079
C-F	CC(=O)Nc1oc(C(C)(C)C)cc1[C](F)F + [F] (fluorine atom)	5.230
C-H	[CH2]C(=O)Nc1oc(C(C)(C)C)cc1C(F)(F)F + [H] (hydrogen atom)	4.253
N-H	CC(=O)[N]c1oc(C(C)(C)C)cc1C(F)(F)F + [H] (hydrogen atom)	3.698
C-H	[CH2]C(C)(C)c1cc(C(F)(F)F)c(NC(C)=O)o1 + [H] (hydrogen atom)	4.438
C-H	CC(=O)Nc1oc(C(C)(C)C)[c]c1C(F)(F)F + [H] (hydrogen atom)	5.242

### CC(=O)Nc1oc(C(F)(F)F)cc1S(C)(=O)=O

bond	radicals formed	bond dissociation enthalpy (eV)
C-C	[CH3] (methyl radical) + CS(=O)(=O)c1cc(C(F)(F)F)oc1N[C]=O	3.883
C-N	C[C]=O (acetyl radical) + CS(=O)(=O)c1cc(C(F)(F)F)oc1[NH]	3.294
C-N	CC([NH])=O + CS(=O)(=O)c1[c]oc(C(F)(F)F)c1	5.285
C-C	CC(=O)Nc1o[c]cc1S(C)(=O)=O + F[C](F)F	4.969
C-F	CC(=O)Nc1oc([C](F)F)cc1S(C)(=O)=O + [F] (fluorine atom)	5.132
C-S	CC(=O)Nc1[c]cc(C(F)(F)F)o1 + C[S](=O)=O	3.914
C-S	CC(=O)Nc1oc(C(F)(F)F)cc1[S](=O)=O + [CH3] (methyl radical)	3.196
C-H	[CH2]C(=O)Nc1oc(C(F)(F)F)cc1S(C)(=O)=O + [H] (hydrogen atom)	4.255
N-H	CC(=O)[N]c1oc(C(F)(F)F)cc1S(C)(=O)=O + [H] (hydrogen atom)	3.887
C-H	CC(=O)Nc1oc(C(F)(F)F)[c]c1S(C)(=O)=O + [H] (hydrogen atom)	5.317
C-H	[CH2]S(=O)(=O)c1cc(C(F)(F)F)oc1NC(C)=O + [H] (hydrogen atom)	4.511

### CC(=O)Nc1oc(C(N)=O)cc1F

bond	radicals formed	bond dissociation enthalpy (eV)
C-C	[CH3] (methyl radical) + NC(=O)c1cc(F)c(N[C]=O)o1	3.930
C-N	C[C]=O (acetyl radical) + [NH]c1oc(C(N)=O)cc1F	2.928
C-N	CC([NH])=O + NC(=O)c1cc(F)[c]o1	5.069
C-C	CC(=O)Nc1o[c]cc1F + N[C]=O	4.677
C-N	CC(=O)Nc1oc([C]=O)cc1F + [NH2] (amino radical)	4.391
C-F	CC(=O)Nc1[c]cc(C(N)=O)o1 + [F] (fluorine atom)	5.476
C-H	[CH2]C(=O)Nc1oc(C(N)=O)cc1F + [H] (hydrogen atom)	4.236
N-H	CC(=O)[N]c1oc(C(N)=O)cc1F + [H] (hydrogen atom)	3.607
N-H	CC(=O)Nc1oc(C([NH])=O)cc1F + [H] (hydrogen atom)	4.919
C-H	CC(=O)Nc1oc(C(N)=O)[c]c1F + [H] (hydrogen atom)	5.402